Binding of pairs of molecules, computed (isolated molecules, best geometry found, against the relaxed molecules far apart, ±0.4 kJ/mol)

pair: binding energy (kJ/mol)
C=CNC(N)=O with c1ccncc1: 42
[SH-] with c1cnc[nH]1: 106